Computed tautomers (isolated molecules, 298.15 K, ±0.5 kcal/mol):

tautomer A         tautomer B       ΔH (A to B) (kcal/mol)  ΔG (A to B) (kcal/mol)  B at equilibrium (%)
S=C1C=Cc2ccccc2C1  Sc1ccc2ccccc2c1  -15.9                   -15.9                   >99